Bonds broken and formed (computed, isolated molecules, 298.15 K, bond dissociation enthalpies in kcal/mol, from a machine-learned potential, ±0.6 kcal/mol)

CC(C)(C)c1coc(F)n1 + ClCl → Cl + CC(C)(CCl)c1coc(F)n1
Broken: H-C in CC(C)(C)c1coc(F)n1 102.8, Cl-Cl in ClCl 57.8
Formed: H-Cl in Cl 103.0, C-Cl in CC(C)(CCl)c1coc(F)n1 86.2
ΔH = 160.6 - 189.2 = -28.6 kcal/mol

CC(C)(C)c1nc(-c2ccccc2)co1 + Cl → CC(C)(C)c1nc(Cl)co1 + c1ccccc1
Broken: C-C in CC(C)(C)c1nc(-c2ccccc2)co1 125.9, Cl-H in Cl 103.0
Formed: C-Cl in CC(C)(C)c1nc(Cl)co1 100.3, C-H in c1ccccc1 112.6
ΔH = 228.9 - 212.9 = 16.0 kcal/mol